Computed bonds broken and formed (gas phase, 298.15 K, bond dissociation enthalpies in kcal/mol, ±0.5 kcal/mol):

C=CC1CCN(C(=O)O)CC1 + C → C=CC1CCN(C)CC1 + O=CO
Broken: N-C in C=CC1CCN(C(=O)O)CC1 97.6, C-H in C 104.7
Formed: N-C in C=CC1CCN(C)CC1 80.8, C-H in O=CO 98.4
ΔH = 202.3 - 179.2 = 23.1 kcal/mol

C=CC1CCN(C(F)(F)F)CC1 + Cl → FC(F)(F)N1CCC(Cl)CC1 + C=C
Broken: C-C in C=CC1CCN(C(F)(F)F)CC1 100.2, Cl-H in Cl 103.0
Formed: C-Cl in FC(F)(F)N1CCC(Cl)CC1 85.5, C-H in C=C 110.5
ΔH = 203.2 - 196.0 = 7.2 kcal/mol

C=CC1CCN(CO)CC1 + CCl → C=CC1CCN(C)CC1 + OCCl
Broken: N-C in C=CC1CCN(CO)CC1 82.5, C-Cl in CCl 83.6
Formed: N-C in C=CC1CCN(C)CC1 80.8, C-Cl in OCCl 83.2
ΔH = 166.1 - 164.0 = 2.1 kcal/mol